Computed heats of reaction (gas phase, 298.15 K, ±0.017 to 0.04 eV):

| reaction | heat of reaction (eV) |
| --- | --- |
| CCOC1Cc2ocnc2CS1 + C (methane) ⇌ CC (ethane) + COC1Cc2ocnc2CS1 | 0.255 |
| CCOC1Cc2ocnc2CS1 + ClCl (chlorine) ⇌ CCOC1Cc2oc(Cl)nc2CS1 + Cl (hydrogen chloride) | -1.128 |
| CCOC1Cc2ocnc2CS1 + ClCl (chlorine) ⇌ CCOC1Cc2ocnc2C(Cl)S1 + Cl (hydrogen chloride) | -1.190 |
| CCOC1Cc2ocnc2CS1 + OO (hydrogen peroxide) ⇌ CCOC1Cc2ocnc2CS1=O + O (water) | -2.122 |
| C=CC(=C)C (isoprene) + O (water) ⇌ C=CC(C)CO | -0.174 |
| C=CC(=C)C (isoprene) + O (water) ⇌ C=CC(C)(C)O | -0.380 |
| C=CC(=C)C (isoprene) + Cl (hydrogen chloride) ⇌ C=C(C)C(C)Cl | -0.572 |
| C=CC(=C)C (isoprene) + [H][H] (hydrogen) ⇌ C=C(C)CC | -1.154 |
| O=C1CC(F)CCN1F + ClCl (chlorine) ⇌ O=C1CC(F)CC(Cl)N1F + Cl (hydrogen chloride) | -1.250 |
| O=C1CC(F)CCN1F + ClCl (chlorine) ⇌ O=C1C(Cl)C(F)CCN1F + Cl (hydrogen chloride) | -1.065 |
| Cc1cc(Br)ccc1S(C)(=O)=O + ClCl (chlorine) ⇌ Cc1cc(Br)ccc1S(=O)(=O)CCl + Cl (hydrogen chloride) | -0.995 |
| Cc1cc(Br)ccc1S(C)(=O)=O + Cl (hydrogen chloride) ⇌ Cc1cc(Cl)ccc1S(C)(=O)=O + Br (hydrogen bromide) | 0.043 |
| Cc1cc(Br)ccc1S(C)(=O)=O + O[N+](=O)[O-] (nitric acid) ⇌ Cc1cc(Br)c([N+](=O)[O-])cc1S(C)(=O)=O + O (water) | -0.946 |
| Cc1cc(Br)ccc1S(C)(=O)=O + ClCl (chlorine) ⇌ Cc1cc(Br)c(Cl)cc1S(C)(=O)=O + Cl (hydrogen chloride) | -1.147 |
| C=Cc1c(C)cccc1SC + ClCl (chlorine) ⇌ C=Cc1c(C)cccc1SCCl + Cl (hydrogen chloride) | -1.195 |
| C=Cc1c(C)cccc1SC + Cl (hydrogen chloride) ⇌ CSc1cccc(C)c1CCCl | -0.645 |
| C=Cc1c(C)cccc1SC + BrBr (bromine) ⇌ CSc1cccc(C)c1C(Br)CBr | -1.157 |
| C=Cc1c(C)cccc1SC + OO (hydrogen peroxide) ⇌ C=Cc1c(C)cccc1S(C)=O + O (water) | -2.240 |
| CCCNC(=O)c1cccc(C(C)=O)c1 + CN (methylamine) ⇌ CCCNC(=O)c1cccc(C(C)=NC)c1 + O (water) | 0.000 |
| CCCNC(=O)c1cccc(C(C)=O)c1 + O[N+](=O)[O-] (nitric acid) ⇌ CCCNC(=O)c1cc(C(C)=O)cc([N+](=O)[O-])c1 + O (water) | -1.250 |
| CCCNC(=O)c1cccc(C(C)=O)c1 + O (water) ⇌ CCCNC(=O)c1cccc(C(C)(O)O)c1 | -0.123 |
| CCCNC(=O)c1cccc(C(C)=O)c1 + ClCl (chlorine) ⇌ CCCNC(=O)c1cccc(C(C)=O)c1Cl + Cl (hydrogen chloride) | -0.924 |
| C=CCC(C=C)NC=Cc1ccc(Cl)cc1 + Br (hydrogen bromide) ⇌ C=CCC(NC=Cc1ccc(Cl)cc1)C(C)Br | -0.842 |
| C=CCC(C=C)NC=Cc1ccc(Cl)cc1 + O[N+](=O)[O-] (nitric acid) ⇌ C=CCC(C=C)NC=Cc1ccc(Cl)cc1[N+](=O)[O-] + O (water) | -1.139 |
| C=CCC(C=C)NC=Cc1ccc(Cl)cc1 + C=CC=C (1,3-butadiene) ⇌ C=CCC(NC=Cc1ccc(Cl)cc1)C1CC=CCC1 | -1.643 |
| C=CCC(C=C)NC=Cc1ccc(Cl)cc1 + BrBr (bromine) ⇌ C=CCC(C=C)NC(Br)C(Br)c1ccc(Cl)cc1 | -0.983 |
| C=CC1CCC(C(C)(C)C)C1 + O (water) ⇌ CC(C)(C)C1CCC(CCO)C1 | -0.337 |
| C=CC1CCC(C(C)(C)C)C1 + C=CC=C (1,3-butadiene) ⇌ CC(C)(C)C1CCC(C2CC=CCC2)C1 | -1.705 |
| C=CC1CCC(C(C)(C)C)C1 + BrBr (bromine) ⇌ CC(C)(C)C1CCC(C(Br)CBr)C1 | -1.260 |
| C=CC1CCC(C(C)(C)C)C1 + Cl (hydrogen chloride) ⇌ CC(Cl)C1CCC(C(C)(C)C)C1 | -0.774 |
| C[Si](C)(C)C1CCO1 + ClCl (chlorine) ⇌ C[Si](C)(C)C1(Cl)CCO1 + Cl (hydrogen chloride) | -1.605 |
| C[Si](C)(C)C1CCO1 + ClCl (chlorine) ⇌ C[Si](C)(C)C1CC(Cl)O1 + Cl (hydrogen chloride) | -1.529 |
| CC(C)c1cc(N(C)C)cc([N+](=O)[O-])c1 + O[N+](=O)[O-] (nitric acid) ⇌ CC(C)c1cc(N(C)C)c([N+](=O)[O-])c([N+](=O)[O-])c1 + O (water) | -0.712 |
| CC(C)c1cc(N(C)C)cc([N+](=O)[O-])c1 + 3 [H][H] (hydrogen) ⇌ CC(C)c1cc(N)cc(N(C)C)c1 + 2 O (water) | -4.666 |
| CC(C)c1cc(N(C)C)cc([N+](=O)[O-])c1 + ClCl (chlorine) ⇌ CC(C)c1cc([N+](=O)[O-])cc(N(C)C)c1Cl + Cl (hydrogen chloride) | -1.124 |
| CC(C)c1cc(N(C)C)cc([N+](=O)[O-])c1 + C (methane) ⇌ CCC (propane) + Cc1cc(N(C)C)cc([N+](=O)[O-])c1 | 0.177 |
| COc1ccc(Cc2ccccc2)s1 + ClCl (chlorine) ⇌ ClCOc1ccc(Cc2ccccc2)s1 + Cl (hydrogen chloride) | -1.279 |
| COc1ccc(Cc2ccccc2)s1 + ClCl (chlorine) ⇌ COc1ccc(C(Cl)c2ccccc2)s1 + Cl (hydrogen chloride) | -1.215 |
| COc1ccc(Cc2ccccc2)s1 + C (methane) ⇌ COc1ccc(C)s1 + Cc1ccccc1 (toluene) | 0.117 |
| COc1ccc(Cc2ccccc2)s1 + ClCl (chlorine) ⇌ COc1ccc(Cc2ccccc2Cl)s1 + Cl (hydrogen chloride) | -1.297 |